Reaction enthalpies from bond strengths (computed, gas phase, 298.15 K, bond dissociation enthalpies in kcal/mol, ±0.5 kcal/mol):

CCc1coc(OC)n1 + [H][H] -> COc1ncco1 + CC; broken C-C in CCc1coc(OC)n1 110.7, H-H in [H][H] 104.1; formed C-H in COc1ncco1 119.0, C-H in CC 101.0; ΔH 214.8 - 220.0 = -5.2 kcal/mol